**Conformers, calculated (isolated molecules, atoms numbered as in the SMILES, hydrogens last, ±0.4 kJ/mol)**

C=C[C@H](N/C=C\C#N)c1cccs1

conformer	shape	ΔE (kJ/mol)
1	C1-C2-C3-N4 4°; C2-C3-N4-C5 -78°; C3-N4-C5-C6 159°; C2-C3-C9-C10 14°	0.0
2	C1-C2-C3-N4 -118°; C2-C3-N4-C5 -176°; C3-N4-C5-C6 -159°; C2-C3-C9-C10 -106°	0.6
3	C1-C2-C3-N4 -8°; C2-C3-N4-C5 165°; C3-N4-C5-C6 158°; C2-C3-C9-C10 -128°	3.1
4	C1-C2-C3-N4 -10°; C2-C3-N4-C5 161°; C3-N4-C5-C6 -20°; C2-C3-C9-C10 -129°	4.8

C=CCCC(=O)O[C@H](C)CC(=C)C

conformer	shape	ΔE (kJ/mol)
1	C1-C2-C3-C4 -111°; C2-C3-C4-C5 65°; C3-C4-C5-O6 56°; C4-C5-O7-C8 178°; C5-O7-C8-C9 -86°	0.0
2	C1-C2-C3-C4 -118°; C2-C3-C4-C5 -178°; C3-C4-C5-O6 4°; C4-C5-O7-C8 -180°; C5-O7-C8-C9 -155°	0.4
3	C1-C2-C3-C4 -111°; C2-C3-C4-C5 65°; C3-C4-C5-O6 53°; C4-C5-O7-C8 178°; C5-O7-C8-C9 -82°	0.5
4	C1-C2-C3-C4 111°; C2-C3-C4-C5 -65°; C3-C4-C5-O6 -57°; C4-C5-O7-C8 -179°; C5-O7-C8-C9 -85°	1.1
5	C1-C2-C3-C4 0°; C2-C3-C4-C5 180°; C3-C4-C5-O6 -98°; C4-C5-O7-C8 -176°; C5-O7-C8-C9 -90°	2.4

O=C1O[C@H]([N+](=O)[O-])C[C@H]1S

conformer	shape	ΔE (kJ/mol)
1	O3-C4-N5-O6 -36°; C8-C9-S10-H15 163°	0.0
2	O3-C4-N5-O6 -35°; C8-C9-S10-H15 -65°	5.9
3	O3-C4-N5-O6 -41°; C8-C9-S10-H15 163°	8.7
4	O3-C4-N5-O6 -39°; C8-C9-S10-H15 -60°	17.2

O=C1O[C@H]([N+](=O)[O-])C[C@@H]1S

conformer	shape	ΔE (kJ/mol)
1	O3-C4-N5-O6 -28°; C8-C9-S10-H15 -66°	0.0
2	O3-C4-N5-O6 -4°; C8-C9-S10-H15 -161°	1.6
3	O3-C4-N5-O6 144°; C8-C9-S10-H15 -157°	7.8
4	O3-C4-N5-O6 169°; C8-C9-S10-H15 73°	8.4
5	O3-C4-N5-O6 145°; C8-C9-S10-H15 -70°	11.3

ClC[C@H](Br)c1ccc(Cl)cc1

conformer	shape	ΔE (kJ/mol)
1	Cl1-C2-C3-Br4 -175°; C2-C3-C5-C6 -127°	0.0
2	Cl1-C2-C3-Br4 -65°; C2-C3-C5-C6 -114°	5.5
3	Cl1-C2-C3-Br4 66°; C2-C3-C5-C6 -95°	9.1

C#CN1CC[C@H](NCc2cc(S)cnc2C)C1

conformer	shape	ΔE (kJ/mol)
1	C5-C6-N7-C8 178°; C6-N7-C8-C9 104°; N7-C8-C9-C10 7°; C10-C11-S12-H28 -40°	0.0
2	C5-C6-N7-C8 64°; C6-N7-C8-C9 177°; N7-C8-C9-C10 104°; C10-C11-S12-H28 -178°	8.4
3	C5-C6-N7-C8 180°; C6-N7-C8-C9 -177°; N7-C8-C9-C10 -104°; C10-C11-S12-H28 177°	9.3
4	C5-C6-N7-C8 -179°; C6-N7-C8-C9 -67°; N7-C8-C9-C10 109°; C10-C11-S12-H28 -46°	10.1
5	C5-C6-N7-C8 62°; C6-N7-C8-C9 66°; N7-C8-C9-C10 -108°; C10-C11-S12-H28 175°	10.2